# Computed electron affinities of radicals (isolated molecules, 298.15 K, ±0.6 kcal/mol)

{"radical": "CC1CC([N]O)c2ccccc2C1(C)P(C)C", "anion": "CC1CC([N-]O)c2ccccc2C1(C)P(C)C", "electron_affinity_kcal_per_mol": 18.5}
{"radical": "CC1CC(N[O])c2ccccc2C1(C)P(C)C", "anion": "CC1CC(N[O-])c2ccccc2C1(C)P(C)C", "electron_affinity_kcal_per_mol": 20.5}
{"radical": "CC1CC([O])CC(Cl)C1", "anion": "CC1CC([O-])CC(Cl)C1", "electron_affinity_kcal_per_mol": 54.5}
{"radical": "CC1CC([S])C(Nc2cnnn2[Si](C)(C)C)CCO1", "anion": "CC1CC([S-])C(Nc2cnnn2[Si](C)(C)C)CCO1", "electron_affinity_kcal_per_mol": 69.0}
{"radical": "CC1CC(S)C([N]c2cnnn2[Si](C)(C)C)CCO1", "anion": "CC1CC(S)C([N-]c2cnnn2[Si](C)(C)C)CCO1", "electron_affinity_kcal_per_mol": 53.6}
{"radical": "CC1CC1(N)C=N[O]", "anion": "CC1CC1(N)C=N[O-]", "electron_affinity_kcal_per_mol": 39.3}
{"radical": "CC1CC1[N]NC(F)(F)F", "anion": "CC1CC1[N-]NC(F)(F)F", "electron_affinity_kcal_per_mol": 24.0}
{"radical": "CC1CC1N[N]C(F)(F)F", "anion": "CC1CC1N[N-]C(F)(F)F", "electron_affinity_kcal_per_mol": 37.3}